Reaction enthalpies from bond strengths, calculated (gas phase, 298.15 K, bond dissociation enthalpies in kJ/mol, from a machine-learned potential, ±3 kJ/mol):

C=COCC(=C)c1ccc(C#N)cc1 + chloromethane, CCl -> C=COCC(=C)C + N#Cc1ccc(Cl)cc1: ΔH 3.0 kJ/mol
  broken: C-C in C=COCC(=C)c1ccc(C#N)cc1 480.8, C-Cl in chloromethane, CCl 349.7
  formed: C-C in C=COCC(=C)C 423.5, C-Cl in N#Cc1ccc(Cl)cc1 404.0

C=COCC(=C)c1ccc(OC)cc1 + bromine, BrBr -> COc1ccc(Br)cc1 + C=COCC(=C)Br: ΔH -6.6 kJ/mol
  broken: C-C in C=COCC(=C)c1ccc(OC)cc1 482.6, Br-Br in bromine, BrBr 192.5
  formed: C-Br in COc1ccc(Br)cc1 346.6, C-Br in C=COCC(=C)Br 335.1

C=COCC(=C)c1ccc([N+](=O)[O-])cc1 + water, O -> vinyl alcohol, C=CO + C=C(CO)c1ccc([N+](=O)[O-])cc1: ΔH 17.9 kJ/mol
  broken: C-O in C=COCC(=C)c1ccc([N+](=O)[O-])cc1 424.3, O-H in water, O 496.4
  formed: C-O in vinyl alcohol, C=CO 458.8, O-H in C=C(CO)c1ccc([N+](=O)[O-])cc1 444.0

C=C(C)CB(C)C + bromine, BrBr -> C=C(C)Br + CB(C)CBr: ΔH -26.6 kJ/mol
  broken: C-C in C=C(C)CB(C)C 385.2, Br-Br in bromine, BrBr 192.5
  formed: C-Br in C=C(C)Br 330.6, C-Br in CB(C)CBr 273.7

C=CCCB(C)C + hydrogen peroxide, OO -> C=C(O)CCB(C)C + water, O: ΔH -300.3 kJ/mol
  broken: C-H in C=CCCB(C)C 450.1, O-O in hydrogen peroxide, OO 209.5
  formed: C-O in C=C(O)CCB(C)C 463.5, H-O in water, O 496.4